**Conformers (computed, gas phase, atoms numbered as in the SMILES, hydrogens last, machine-learned potential, ±0.4 kJ/mol)**

**CCC(O)(O)CC(F)(F)F**

{"conformer": "1", "shape": "C1-C2-C3-O4 60°; C2-C3-O4-H16 -62°; C2-C3-O5-H17 -178°; C2-C3-C6-C7 -174°; C3-C6-C7-F8 -47°", "energy_above_the_lowest_kj_per_mol": 0.0}
{"conformer": "2", "shape": "C1-C2-C3-O4 61°; C2-C3-O4-H16 -179°; C2-C3-O5-H17 -60°; C2-C3-C6-C7 -172°; C3-C6-C7-F8 -165°", "energy_above_the_lowest_kj_per_mol": 0.3}
{"conformer": "3", "shape": "C1-C2-C3-O4 178°; C2-C3-O4-H16 180°; C2-C3-O5-H17 -56°; C2-C3-C6-C7 65°; C3-C6-C7-F8 -58°", "energy_above_the_lowest_kj_per_mol": 2.2}
{"conformer": "4", "shape": "C1-C2-C3-O4 -64°; C2-C3-O4-H16 178°; C2-C3-O5-H17 -58°; C2-C3-C6-C7 58°; C3-C6-C7-F8 175°", "energy_above_the_lowest_kj_per_mol": 4.0}
{"conformer": "5", "shape": "C1-C2-C3-O4 -60°; C2-C3-O4-H16 -169°; C2-C3-O5-H17 171°; C2-C3-C6-C7 180°; C3-C6-C7-F8 60°", "energy_above_the_lowest_kj_per_mol": 7.1}

**CCC(O)(O)CC(F)F**

{"conformer": "1", "shape": "C1-C2-C3-O4 -178°; C2-C3-O4-H15 -62°; C2-C3-O5-H16 -171°; C2-C3-C6-C7 -169°; C3-C6-C7-F8 -62°", "energy_above_the_lowest_kj_per_mol": 0.0}
{"conformer": "2", "shape": "C1-C2-C3-O4 -58°; C2-C3-O4-H15 -170°; C2-C3-O5-H16 -64°; C2-C3-C6-C7 -170°; C3-C6-C7-F8 -61°", "energy_above_the_lowest_kj_per_mol": 0.2}
{"conformer": "3", "shape": "C1-C2-C3-O4 -177°; C2-C3-O4-H15 -53°; C2-C3-O5-H16 176°; C2-C3-C6-C7 -64°; C3-C6-C7-F8 -170°", "energy_above_the_lowest_kj_per_mol": 5.3}
{"conformer": "4", "shape": "C1-C2-C3-O4 60°; C2-C3-O4-H15 -55°; C2-C3-O5-H16 177°; C2-C3-C6-C7 -67°; C3-C6-C7-F8 -168°", "energy_above_the_lowest_kj_per_mol": 7.2}
{"conformer": "5", "shape": "C1-C2-C3-O4 60°; C2-C3-O4-H15 58°; C2-C3-O5-H16 172°; C2-C3-C6-C7 -72°; C3-C6-C7-F8 -81°", "energy_above_the_lowest_kj_per_mol": 12.0}

**CCC(O)(O)CCC(=O)O**

{"conformer": "1", "shape": "C1-C2-C3-O4 -64°; C2-C3-O4-H16 68°; C2-C3-O5-H17 164°; C2-C3-C6-C7 154°; C3-C6-C7-C8 67°; hydrogen bond O5-H···O9 1.84 Å", "energy_above_the_lowest_kj_per_mol": 0.0}
{"conformer": "2", "shape": "C1-C2-C3-O4 -170°; C2-C3-O4-H16 -166°; C2-C3-O5-H17 -67°; C2-C3-C6-C7 -154°; C3-C6-C7-C8 -66°; hydrogen bond O4-H···O9 1.84 Å", "energy_above_the_lowest_kj_per_mol": 1.8}
{"conformer": "3", "shape": "C1-C2-C3-O4 -57°; C2-C3-O4-H16 -167°; C2-C3-O5-H17 -63°; C2-C3-C6-C7 74°; C3-C6-C7-C8 81°; hydrogen bond O4-H···O9 2.10 Å", "energy_above_the_lowest_kj_per_mol": 5.0}
{"conformer": "4", "shape": "C1-C2-C3-O4 61°; C2-C3-O4-H16 62°; C2-C3-O5-H17 167°; C2-C3-C6-C7 -67°; C3-C6-C7-C8 -79°; hydrogen bond O5-H···O9 2.17 Å", "energy_above_the_lowest_kj_per_mol": 5.2}
{"conformer": "5", "shape": "C1-C2-C3-O4 64°; C2-C3-O4-H16 57°; C2-C3-O5-H17 -175°; C2-C3-C6-C7 -57°; C3-C6-C7-C8 -173°", "energy_above_the_lowest_kj_per_mol": 10.4}